Calculated reaction energies (isolated molecules, 298.15 K, ±0.03 eV)

reaction: type, ΔH (eV), ΔG (eV)
COC(=O)C(O)C(=O)OCO = COC(=O)C(O)C(=O)OC=O + [H][H]: loss of hydrogen from the alcohol, 0.680, 0.268
COC(=O)C(O)C(=O)OCO + ClCl = COC(=O)C(O)C(=O)OC(O)Cl + Cl: chlorination of a saturated carbon, -1.240, -1.202
COC(=O)C(O)C(=O)OCO + C = COC(=O)C(C)O + O=COCO: exchange of groups with methane, 0.158, 0.069
COC(=O)C(O)C(=O)OCO = COC(=O)C(=O)C(=O)OCO + [H][H]: loss of hydrogen from the alcohol, 1.251, 0.856
COC(=O)C(O)C(=O)OCO + O = CO + O=C(O)C(O)C(=O)OCO: hydrolysis of the C(=O)-O bond, 0.244, 0.214
COC(=O)C(O)C(=O)OCO + O = COC(=O)C(O)C(=O)O + OCO: hydrolysis of the C(=O)-O bond, 0.118, 0.083
COC(=O)C(O)C(=O)OCO + C = CC(=O)OCO + COC(=O)CO: exchange of groups with methane, -0.023, -0.151
COC(=O)C(O)C(=O)OCO + ClCl = O=C(OCO)C(O)C(=O)OCCl + Cl: chlorination of a saturated carbon, -1.157, -1.121
COC(=O)C(O)C(=O)OCOC(C)=O + ClCl = COC(=O)C(O)(Cl)C(=O)OCOC(C)=O + Cl: chlorination of a saturated carbon, -1.122, -1.099
COC(=O)C(O)C(=O)OCOC(C)=O = COC(=O)C(=O)C(=O)OCOC(C)=O + [H][H]: loss of hydrogen from the alcohol, 1.246, 0.847
COC(=O)C(O)C(=O)OCOC(C)=O + C = CC(=O)OCOC(=O)C(C)O + COC=O: exchange of groups with methane, 0.168, 0.042
COC(=O)C(O)C(=O)OCOC(C)=O + O = CC(=O)OCO + COC(=O)C(O)C(=O)O: hydrolysis of the C(=O)-O bond, -0.072, -0.147
COC(=O)C(O)C(=O)OCOC(C)=O + ClCl = CC(=O)OCOC(=O)C(O)C(=O)OCCl + Cl: chlorination of a saturated carbon, -1.131, -1.115
COC(=O)C(O)C(=O)OCOC(C)=O + C = CC(=O)OCOC=O + COC(=O)C(C)O: exchange of groups with methane, 0.191, 0.042
COC(=O)C(O)C(=O)OCOC(C)=O + O = CC(=O)OCOC(=O)C(O)C(=O)O + CO: hydrolysis of the C(=O)-O bond, 0.211, 0.174
COC(=O)C(O)C(=O)OCS(C)(=O)=O + O = CO + CS(=O)(=O)COC(=O)C(O)C(=O)O: hydrolysis of the C(=O)-O bond, 0.209, 0.178
COC(=O)C(O)C(=O)OCS(C)(=O)=O + ClCl = COC(=O)C(O)C(=O)OC(Cl)S(C)(=O)=O + Cl: chlorination of a saturated carbon, -1.103, -1.077
COC(=O)C(O)C(=O)OCS(C)(=O)=O + O = COC(=O)C(O)C(=O)O + CS(=O)(=O)CO: hydrolysis of the C(=O)-O bond, 0.011, -0.076
COC(=O)C(O)C(=O)OCS(C)(=O)=O = COC(=O)C(=O)C(=O)OCS(C)(=O)=O + [H][H]: loss of hydrogen from the alcohol, 1.324, 0.906
COC(=O)C(O)C(=O)OCS(C)(=O)=O + ClCl = CS(=O)(=O)COC(=O)C(O)C(=O)OCCl + Cl: chlorination of a saturated carbon, -1.129, -1.091
COC(=O)C(O)C(=O)OCS(C)(=O)=O + C = CC(O)C(=O)OCS(C)(=O)=O + COC=O: exchange of groups with methane, 0.226, 0.108
COC(=O)C(O)C(=O)OCS(C)(=O)=O + C = COC(C)=O + CS(=O)(=O)COC(=O)CO: exchange of groups with methane, 0.098, -0.067
COC(=O)C(O)C(C)(C)C + C = CC(C)(C)C + COC(=O)CO: exchange of groups with methane, 0.203, 0.146
COC(=O)C(O)C(C)(C)C = COC(=O)C(=O)C(C)(C)C + [H][H]: loss of hydrogen from the alcohol, 0.971, 0.560
COC(=O)C(O)C(C)(C)C + ClCl = COC(=O)C(O)C(C)(C)CCl + Cl: chlorination of a saturated carbon, -1.230, -1.198
COC(=O)C(O)C(C)(C)C + C = CC(C)(C)CO + COC(C)=O: exchange of groups with methane, 0.202, 0.052
COC(=O)C(O)C(C)(C)C + O = CC(C)(C)C(O)C(=O)O + CO: hydrolysis of the C(=O)-O bond, 0.234, 0.182
COC(=O)C(O)C(C)(C)C + ClCl = CC(C)(C)C(O)C(=O)OCCl + Cl: chlorination of a saturated carbon, -1.220, -1.183
COC(=O)C(O)C(C)C = COC(=O)C=C(C)C + O: loss of water, 0.335, -0.179
COC(=O)C(O)C(C)C + ClCl = CC(C)C(O)C(=O)OCCl + Cl: chlorination of a saturated carbon, -1.143, -1.109
COC(=O)C(O)C(C)C + ClCl = COC(=O)C(O)C(C)(C)Cl + Cl: chlorination of a saturated carbon, -1.329, -1.272
COC(=O)C(O)C(C)C + C = CC(C)C + COC(=O)CO: exchange of groups with methane, 0.282, 0.205
COC(=O)C(O)C(C)C = COC(=O)C(=O)C(C)C + [H][H]: loss of hydrogen from the alcohol, 0.967, 0.572
COC(=O)C(O)C(C)C + O = CC(C)C(O)C(=O)O + CO: hydrolysis of the C(=O)-O bond, 0.229, 0.179
COC(=O)C(O)C(C)C + C = CC + CCC(O)C(=O)OC: exchange of groups with methane, 0.189, 0.141
COC(=O)C(O)Cc1ccccc1 + ClCl = COC(=O)C(O)C(Cl)c1ccccc1 + Cl: chlorination of a saturated carbon, -1.192, -1.170
COC(=O)C(O)Cc1ccccc1 + O = CO + O=C(O)C(O)Cc1ccccc1: hydrolysis of the C(=O)-O bond, 0.244, 0.186
COC(=O)C(O)Cc1ccccc1 + O[N+](=O)[O-] = COC(=O)C(O)Cc1ccc([N+](=O)[O-])cc1 + O: nitration of the aromatic ring with nitric acid, -1.342, -1.272
COC(=O)C(O)Cc1ccccc1 + ClCl = COC(=O)C(O)(Cl)Cc1ccccc1 + Cl: chlorination of a saturated carbon, -1.374, -1.336
COC(=O)C(O)Cc1ccccc1 + ClCl = COC(=O)C(O)Cc1ccccc1Cl + Cl: chlorination of the aromatic ring, -1.253, -1.216
COC(=O)C(O)Cc1ccccc1 = COC(=O)C=Cc1ccccc1 + O: loss of water, 0.320, -0.195
COC(=O)C(O)Cc1ccccc1 + C = COC(=O)C(C)O + Cc1ccccc1: exchange of groups with methane, 0.159, 0.006
COC(=O)C(O)Cc1ccccc1 + ClCl = COC(=O)C(O)Cc1cccc(Cl)c1 + Cl: chlorination of the aromatic ring, -1.300, -1.265
COC(=O)C(O)F + ClCl = COC(=O)C(O)(F)Cl + Cl: chlorination of a saturated carbon, -1.218, -1.189
COC(=O)C(O)F + ClCl = O=C(OCCl)C(O)F + Cl: chlorination of a saturated carbon, -1.164, -1.139
COC(=O)C(O)F + C = COC(C)=O + OCF: exchange of groups with methane, 0.102, -0.017
COC(=O)C(O)F + C = CC(O)F + COC=O: exchange of groups with methane, 0.121, 0.036
COC(=O)C(O)F = COC(=O)C(=O)F + [H][H]: loss of hydrogen from the alcohol, 0.716, 0.331
COC(=O)C(O)F + O = CO + O=C(O)C(O)F: hydrolysis of the C(=O)-O bond, 0.252, 0.204
COC(=O)C(O)NC(C)=O = COC(=O)C(=O)NC(C)=O + [H][H]: loss of hydrogen from the alcohol, 0.531, 0.173
COC(=O)C(O)NC(C)=O + O = CC(=O)O + COC(=O)C(N)O: hydrolysis of the C(=O)-N bond, 0.171, 0.102
COC(=O)C(O)NC(C)=O + O = CC(=O)NC(O)C(=O)O + CO: hydrolysis of the C(=O)-O bond, 0.103, 0.093
COC(=O)C(O)NC(C)=O + C = CC(=O)NCO + COC(C)=O: exchange of groups with methane, 0.106, -0.024
COC(=O)C(O)NC(C)=O + ClCl = COC(=O)C(O)NC(=O)CCl + Cl: chlorination of a saturated carbon, -1.118, -1.075
COC(=O)C(O)NC(C)=O + C = CC + COC(=O)C(O)NC=O: exchange of groups with methane, 0.506, 0.484
COC(=O)C(O)NC(C)=O + ClCl = COC(=O)C(O)(Cl)NC(C)=O + Cl: chlorination of a saturated carbon, -1.324, -1.282